**Conformers (computed, isolated molecules, atoms numbered as in the SMILES, hydrogens last, ±0.4 kJ/mol)**

O=C(CC(=O)c1ccncc1)c1ccccc1:

{"conformer": "1", "shape": "O1-C2-C3-C4 107°; C2-C3-C4-O5 108°; C3-C4-C6-C7 2°; O1-C2-C12-C13 -1°", "energy_above_the_lowest_kj_per_mol": 0.00}
{"conformer": "2", "shape": "O1-C2-C3-C4 106°; C2-C3-C4-O5 108°; C3-C4-C6-C7 -177°; O1-C2-C12-C13 -177°", "energy_above_the_lowest_kj_per_mol": 0.03}
{"conformer": "3", "shape": "O1-C2-C3-C4 111°; C2-C3-C4-O5 110°; C3-C4-C6-C7 0°; O1-C2-C12-C13 -2°", "energy_above_the_lowest_kj_per_mol": 0.06}

O=C(CCO)CC(=O)CCO:

{"conformer": "1", "shape": "O1-C2-C3-C4 104°; C2-C3-C4-O5 69°; C3-C4-O5-H16 -85°; O1-C2-C6-C7 -65°; C2-C6-C7-O8 -65°; hydrogen bond O5-H···O8 1.89 Å; hydrogen bond O11-H···O1 1.89 Å", "energy_above_the_lowest_kj_per_mol": 0.00}
{"conformer": "2", "shape": "O1-C2-C3-C4 109°; C2-C3-C4-O5 -72°; C3-C4-O5-H16 75°; O1-C2-C6-C7 -73°; C2-C6-C7-O8 -111°; hydrogen bond O5-H···O11 1.90 Å; hydrogen bond O11-H···O1 2.26 Å", "energy_above_the_lowest_kj_per_mol": 2.08}
{"conformer": "3", "shape": "O1-C2-C3-C4 -129°; C2-C3-C4-O5 54°; C3-C4-O5-H16 -166°; O1-C2-C6-C7 90°; C2-C6-C7-O8 117°; hydrogen bond O11-H···O8 2.14 Å", "energy_above_the_lowest_kj_per_mol": 6.49}
{"conformer": "4", "shape": "O1-C2-C3-C4 -6°; C2-C3-C4-O5 65°; C3-C4-O5-H16 -65°; O1-C2-C6-C7 -100°; C2-C6-C7-O8 -14°; hydrogen bond O5-H···O1 2.19 Å; hydrogen bond O11-H···O8 2.18 Å", "energy_above_the_lowest_kj_per_mol": 6.63}
{"conformer": "5", "shape": "O1-C2-C3-C4 -144°; C2-C3-C4-O5 53°; C3-C4-O5-H16 64°; O1-C2-C6-C7 -117°; C2-C6-C7-O8 -15°; hydrogen bond O11-H···O8 2.20 Å", "energy_above_the_lowest_kj_per_mol": 11.96}

O=C(CCO)CC(=O)[N+](=O)[O-]:

{"conformer": "1", "shape": "O1-C2-C3-C4 3°; C2-C3-C4-O5 63°; C3-C4-O5-H16 -72°; O1-C2-C6-C7 30°; C2-C6-C7-O8 -119°; hydrogen bond O5-H···O1 2.27 Å", "energy_above_the_lowest_kj_per_mol": 0.00}
{"conformer": "2", "shape": "O1-C2-C3-C4 104°; C2-C3-C4-O5 75°; C3-C4-O5-H16 -161°; O1-C2-C6-C7 -22°; C2-C6-C7-O8 119°", "energy_above_the_lowest_kj_per_mol": 5.09}
{"conformer": "3", "shape": "O1-C2-C3-C4 -103°; C2-C3-C4-O5 -74°; C3-C4-O5-H16 153°; O1-C2-C6-C7 22°; C2-C6-C7-O8 -119°", "energy_above_the_lowest_kj_per_mol": 5.09}
{"conformer": "4", "shape": "O1-C2-C3-C4 72°; C2-C3-C4-O5 62°; C3-C4-O5-H16 -173°; O1-C2-C6-C7 9°; C2-C6-C7-O8 -114°", "energy_above_the_lowest_kj_per_mol": 6.33}